## Deprotonation enthalpies of C#Cc1cccc(C=CC(F)F)c1, computed (isolated molecules, 298.15 K, machine-learned potential, ±0.6 kcal/mol)

ion formed	atom	deprotonation enthalpy (kcal/mol)
[C-]#Cc1cccc(C=CC(F)F)c1	C	365.2